**Geometry, calculated (isolated molecules, Å, at the energy minimum)**

**COC(=O)CNC(=O)[C@H](N)F, C5H9FN2O3**

20
COC(=O)CNC(=O)[C@H](N)F C5H9FN2O3
C -1.940 0.702 -3.528
O -1.732 1.069 -2.156
C -0.895 0.273 -1.491
O -0.338 -0.683 -1.968
C -0.745 0.724 -0.063
N 0.197 -0.134 0.603
C 0.394 -0.013 1.932
O -0.127 0.843 2.620
C 1.385 -1.010 2.527
N 2.669 -0.444 2.599
F 1.356 -2.184 1.739
H -2.343 -0.305 -3.589
H -2.647 1.425 -3.916
H -1.002 0.747 -4.073
H -0.417 1.763 -0.045
H -1.722 0.699 0.425
H 0.517 -0.953 0.111
H 1.041 -1.298 3.516
H 3.328 -1.048 3.063
H 3.022 -0.172 1.693

Rotational constants (GHz): 2.609, 0.470, 0.422

**COC(=O)CC(=O)NCCC#N, C7H10N2O3**

22
COC(=O)CC(=O)NCCC#N C7H10N2O3
C 1.169 3.716 1.494
O 0.667 2.445 1.936
C 0.640 1.501 0.995
O 0.987 1.694 -0.148
C 0.165 0.187 1.556
C -0.707 -0.679 0.658
O -1.494 -1.471 1.153
N -0.533 -0.554 -0.673
C -1.291 -1.378 -1.584
C -0.784 -2.822 -1.619
C 0.607 -2.888 -2.064
N 1.708 -2.900 -2.418
H 0.552 4.101 0.688
H 1.119 4.362 2.362
H 2.192 3.613 1.145
H -0.371 0.343 2.486
H 1.058 -0.397 1.789
H 0.137 0.123 -1.006
H -2.331 -1.394 -1.265
H -1.231 -0.932 -2.573
H -1.399 -3.418 -2.292
H -0.860 -3.250 -0.621

Rotational constants (GHz): 1.766, 0.447, 0.394